# Calculated proton affinities of C[Si](C)(C)CCC#N (gas phase, 298.15 K, machine-learned potential, ±1.9 kJ/mol)

ion formed,atom,proton affinity (kJ/mol)
C[Si](C)(C)CCC#[NH+],N,815